A relaxed molecule: calculated positions (nm); atoms in the order of the SMILES, hydrogens last

C=CC/C=C\c1cccc(OC)c1

atom	x (nm)	y (nm)	z (nm)
C1	0.1353	0.1798	0.2170
C2	0.1824	0.1963	0.0934
C3	0.2249	0.0857	0.0007
C4	0.2334	-0.0500	0.0635
C5	0.1450	-0.1501	0.0523
C6	0.0163	-0.1482	-0.0191
C7	-0.0263	-0.2630	-0.0857
C8	-0.1471	-0.2628	-0.1548
C9	-0.2271	-0.1498	-0.1569
C10	-0.1863	-0.0355	-0.0880
O11	-0.2716	0.0703	-0.0929
C12	-0.2337	0.1863	-0.0216
C13	-0.0655	-0.0343	-0.0192
H14	0.1253	0.0814	0.2607
H15	0.1062	0.2647	0.2771
H16	0.1908	0.2968	0.0533
H17	0.1571	0.0836	-0.0850
H18	0.3233	0.1115	-0.0395
H19	0.3229	-0.0693	0.1216
H20	0.1712	-0.2451	0.0976
H21	0.0357	-0.3516	-0.0843
H22	-0.1793	-0.3518	-0.2070
H23	-0.3215	-0.1481	-0.2095
H24	-0.1396	0.2269	-0.0590
H25	-0.3132	0.2584	-0.0372
H26	-0.2236	0.1656	0.0851
H27	-0.0350	0.0522	0.0375